Proton affinities of CC=C(c1ncnc(C(O)c2ncncn2)n1)N(C)C1CCNC1 (calculated, isolated molecules, 298.15 K, from a machine-learned potential, ±0.8 kcal/mol)

{"ion_formed": "CC=C(c1ncnc(C(O)c2ncncn2)n1)N(C)C1CC[NH2+]C1", "atom": "N", "proton_affinity_kcal_per_mol": 243.9}
{"ion_formed": "CC=C(c1ncnc(C(O)c2ncncn2)n1)[NH+](C)C1CCNC1", "atom": "N", "proton_affinity_kcal_per_mol": 233.3}
{"ion_formed": "CC=C(c1nc(C(O)c2ncncn2)nc[nH+]1)N(C)C1CCNC1", "atom": "N", "proton_affinity_kcal_per_mol": 228.6}
{"ion_formed": "CC=C(c1nc[nH+]c(C(O)c2ncncn2)n1)N(C)C1CCNC1", "atom": "N", "proton_affinity_kcal_per_mol": 220.0}
{"ion_formed": "CC=C(c1ncnc(C(O)c2ncnc[nH+]2)n1)N(C)C1CCNC1", "atom": "N", "proton_affinity_kcal_per_mol": 218.9}